Isomers (calculated, gas phase, 298.15 K)

C3H6ClNOS (±0.7 kJ/mol):

| isomer | ΔH relative to the lowest isomer listed (kJ/mol) |
| --- | --- |
| C[S@@](=O)[C@@H]1N[C@H]1Cl | 0.0 |
| C[S@@](=O)[C@H]1N[C@@H]1Cl | 3.7 |
| C[S@@](=O)[C@@H]1N[C@@H]1Cl | 12.6 |
| C[S@@](=O)[C@H]1N[C@H]1Cl | 19.5 |

C10H15FO2 (±1 kJ/mol):

| isomer | ΔH relative to the lowest isomer listed (kJ/mol) |
| --- | --- |
| C=C[C@@H](CF)C[C@@H](C=C)OC(C)=O | 0.0 |
| C=C[C@@H](CF)C[C@H](C=C)OC(C)=O | 7.6 |

C14H16O3 (±3 kJ/mol):

| isomer | ΔH relative to the lowest isomer listed (kJ/mol) |
| --- | --- |
| O=C(O)[C@@H]1CCC(=O)[C@@H](Cc2ccccc2)C1 | 0.0 |
| CC(=O)CCC(=O)/C=C(\O)Cc1ccccc1 | 69.9 |
| O=C(O)C[C@@H]1C=CCC[C@H]1Oc1ccccc1 | 82.1 |
| C=C(CO/C=C\c1ccc(C)cc1)CC(=O)O | 154.4 |
| C=C(CO/C=C\CC(=O)O)c1ccc(C)cc1 | 155.7 |
| C=C[C@@]1(C(=O)Oc2ccccc2)CCCOC1 | 159.8 |
| CO[C@@](O)(Cc1ccc(C)cc1)c1ccco1 | 160.4 |
| C=C[C@H](C[C@H](C=C)C(=O)O)Oc1ccccc1 | 177.9 |
| COc1ccc(/C=C/[C@@H]2C[C@@H]2OC(C)=O)cc1 | 230.9 |
| C=C[C@@H](O/C=C/Cc1ccccc1)C(=O)OC | 232.0 |
| CC#CC[C@@H](OC(C)=O)c1ccc(OC)cc1 | 241.0 |
| C=C[C@@H](O/C=C\c1ccc(OC)cc1)[C@H]1CO1 | 399.1 |

C7H13NO4 (±0.9 kJ/mol):

| isomer | ΔH relative to the lowest isomer listed (kJ/mol) |
| --- | --- |
| CC(=O)CC[C@@H](O)[C@H](O)C(N)=O | 0.0 |
| CC(=O)CC[C@@H](O)[C@@H](O)C(N)=O | 1.3 |

C9H10N6O4S (±4 kJ/mol):

| isomer | ΔH relative to the lowest isomer listed (kJ/mol) |
| --- | --- |
| O=C(CNCc1cc([C@@H](O)C(=O)O)[nH]n1)c1nnns1 | 0.0 |
| O=S(=O)(Nc1ncc(NO)c(CO)n1)c1ccncn1 | 43.6 |
| CSc1nc(C=O)c2onnc2c1N(CO)NC(N)=O | 48.9 |
| CC[C@@](NC(=O)c1nnc(S)o1)(C(C)=O)c1nnno1 | 75.9 |
| NS(=O)(=O)c1nnoc1/N=C\[C@@H]1CNc2oncc2C1 | 208.2 |
| CN(C)c1cc(S(=O)(=O)c2ncn[nH]2)cc([N+](=O)[O-])n1 | 213.8 |

C9H14N2O2S (±3 kJ/mol):

| isomer | ΔH relative to the lowest isomer listed (kJ/mol) |
| --- | --- |
| CC[C@@H](C)c1ccc(S(N)(=O)=O)nc1 | 0.0 |
| CC(C)(C)CO[C@@H]1Cc2nsnc2O1 | 39.8 |

C8H17BN2O2 (±1 kJ/mol):

| isomer | ΔH relative to the lowest isomer listed (kJ/mol) |
| --- | --- |
| OB(O)[C@@H]1NCN[C@H]2CCCC[C@@H]21 | 0.0 |
| OB(O)[C@@H]1NCN[C@@H]2CCCC[C@H]21 | 5.4 |
| OB(O)[C@@H]1NCN[C@@H]2CCCC[C@@H]21 | 10.0 |
| OB(O)[C@@H]1NCN[C@H]2CCCC[C@H]21 | 28.2 |

C12H14FN3O (±1.1 kJ/mol):

| isomer | ΔH relative to the lowest isomer listed (kJ/mol) |
| --- | --- |
| O=C(Cc1nnncc1F)[C@H]1[C@@H]2CCCC[C@@H]21 | 0.0 |
| O=C(Cc1nnncc1F)[C@@H]1[C@@H]2CCCC[C@@H]21 | 20.6 |
| O=C(Cc1nnncc1F)C1[C@@H]2CCCC[C@@H]12 | 131.4 |